# Enthalpies of isomers of C11H14O2S, calculated (gas phase, 298.15 K, ±0.6 kcal/mol)

{"isomer": "Cc1ccc(CSCCC(=O)O)cc1", "enthalpy_above_the_lowest_of_these_kcal_per_mol": 0.0}
{"isomer": "CC(=O)OCSCc1ccc(C)cc1", "enthalpy_above_the_lowest_of_these_kcal_per_mol": 8.0}
{"isomer": "CCc1cccc(C(=O)OCSC)c1", "enthalpy_above_the_lowest_of_these_kcal_per_mol": 9.6}
{"isomer": "COC(=O)CSCc1ccc(C)cc1", "enthalpy_above_the_lowest_of_these_kcal_per_mol": 10.5}
{"isomer": "CC(=O)OCSCCc1ccccc1", "enthalpy_above_the_lowest_of_these_kcal_per_mol": 11.7}
{"isomer": "COC(=O)CSCCc1ccccc1", "enthalpy_above_the_lowest_of_these_kcal_per_mol": 14.4}
{"isomer": "CC(C)(C)C(=O)CC(=O)c1cccs1", "enthalpy_above_the_lowest_of_these_kcal_per_mol": 17.4}
{"isomer": "CC(=O)CC[C@@H](CC=O)c1cccs1", "enthalpy_above_the_lowest_of_these_kcal_per_mol": 25.1}
{"isomer": "CC(=O)C[C@@H](c1ccccc1)[S@](C)=O", "enthalpy_above_the_lowest_of_these_kcal_per_mol": 29.4}
{"isomer": "COC[C@@H]1CC[C@H](c2cccs2)C1=O", "enthalpy_above_the_lowest_of_these_kcal_per_mol": 33.0}
{"isomer": "C=C(C)[C@@H](c1ccccc1)S(C)(=O)=O", "enthalpy_above_the_lowest_of_these_kcal_per_mol": 33.1}
{"isomer": "CS(=O)(=O)[C@@H](c1ccccc1)C1CC1", "enthalpy_above_the_lowest_of_these_kcal_per_mol": 40.1}